# Interaction energies (calculated, isolated molecules, molecules kept rigid in the shapes that they have in contact, zero with the same shapes far apart, ±0.4 kJ/mol)

## N=C=NCO and OC=O, O···H

distance (Å): energy (kJ/mol)
1.42: -15.1
1.62: -39.5
1.82: -44.7
2.02: -41.8
2.22: -36.2
2.52: -27.4
2.82: -20.0
3.32: -11.7
3.82: -7.0
4.82: -2.6
5.82: -1.0
7.82: -0.2

## S and Fc1ccccc1, S···C

3.54: -5.8
3.74: -10.2
3.94: -11.2
4.14: -10.7
4.34: -9.5
4.64: -7.4
4.94: -5.6
5.44: -3.4
5.94: -2.1
6.94: -0.9
7.94: -0.4
9.94: -0.1

## COCOCF and C=C, C···C

3.14: -5.7
3.34: -10.6
3.54: -11.8
3.74: -11.1
3.94: -9.7
4.24: -7.5
4.54: -5.5
5.04: -3.2
5.54: -1.8
6.54: -0.7
7.54: -0.3
9.54: -0.1